## Conformers, calculated (gas phase, atoms numbered as in the SMILES, hydrogens last, ±0.4 kJ/mol)

### CO/N=C(\C(=O)OC)[C@@]1(N(C)C)CC[C@@H](NN)CC1

conformer,shape,energy above the lowest (kJ/mol)
1,C1-O2-N3-C4 176°; N3-C4-C5-O6 -105°; C4-C5-O7-C8 179°; N3-C4-C9-N10 -131°; C4-C9-N10-C11 69°; C4 on C9 axial; N10 on C9 equatorial; N16 on C15 equatorial,0.00
2,C1-O2-N3-C4 -180°; N3-C4-C5-O6 74°; C4-C5-O7-C8 -180°; N3-C4-C9-N10 -138°; C4-C9-N10-C11 68°; C4 on C9 axial; N10 on C9 equatorial; N16 on C15 equatorial,4.18
3,C1-O2-N3-C4 -178°; N3-C4-C5-O6 -75°; C4-C5-O7-C8 -180°; N3-C4-C9-N10 135°; C4-C9-N10-C11 164°; C4 on C9 axial; N10 on C9 equatorial; N16 on C15 equatorial,11.31
4,C1-O2-N3-C4 180°; N3-C4-C5-O6 -97°; C4-C5-O7-C8 -179°; N3-C4-C9-N10 80°; C4-C9-N10-C11 -68°; C4 on C9 equatorial; N10 on C9 axial; N16 on C15 axial,12.52
5,C1-O2-N3-C4 179°; N3-C4-C5-O6 105°; C4-C5-O7-C8 -180°; N3-C4-C9-N10 140°; C4-C9-N10-C11 147°; C4 on C9 equatorial; N10 on C9 axial; N16 on C15 axial,14.83

### N[C@H]1C[C@H]2NCSC[C@]2(CNc2cc(/C=N\O)c(CO)nn2)C1

conformer,shape,energy above the lowest (kJ/mol)
1,H24-N1-C2-C3 77°; C8-C9-C10-N11 84°; C9-C10-N11-C12 130°; C10-N11-C12-C13 167°; C13-C14-C15-N16 17°; C3 on C4 equatorial; C10 on C9 axial; C23 on C9 equatorial; hydrogen bond O20-H···N21 1.95 Å,0.00
2,H24-N1-C2-C3 66°; C8-C9-C10-N11 -38°; C9-C10-N11-C12 -76°; C10-N11-C12-C13 -37°; C13-C14-C15-N16 20°; C3 on C4 equatorial; C10 on C9 axial; C23 on C9 equatorial,6.28
3,H24-N1-C2-C3 56°; C8-C9-C10-N11 -79°; C9-C10-N11-C12 91°; C10-N11-C12-C13 11°; C13-C14-C15-N16 118°; C3 on C4 equatorial; C10 on C9 axial; C23 on C9 equatorial; hydrogen bond O20-H···N21 1.99 Å,7.22
4,H24-N1-C2-C3 59°; C8-C9-C10-N11 -180°; C9-C10-N11-C12 -176°; C10-N11-C12-C13 -168°; C13-C14-C15-N16 -126°; C3 on C4 equatorial; C10 on C9 axial; C23 on C9 equatorial; hydrogen bond N11-H···N1 1.99 Å,8.77
5,H24-N1-C2-C3 169°; C8-C9-C10-N11 172°; C9-C10-N11-C12 -101°; C10-N11-C12-C13 -24°; C13-C14-C15-N16 -106°; C3 on C4 equatorial; C10 on C9 axial; C23 on C9 equatorial; hydrogen bond N11-H···N1 2.00 Å; hydrogen bond O20-H···O17 1.99 Å,14.99

### N[C@H]1C[C@@H]2NCSC[C@]2(CNc2cc(/C=N/O)c(CO)nn2)C1

conformer,shape,energy above the lowest (kJ/mol)
1,H24-N1-C2-C3 81°; C8-C9-C10-N11 -56°; C9-C10-N11-C12 -106°; C10-N11-C12-C13 -169°; C13-C14-C15-N16 0°; hydrogen bond O20-H···N21 1.95 Å,0.00
2,H24-N1-C2-C3 58°; C8-C9-C10-N11 -178°; C9-C10-N11-C12 178°; C10-N11-C12-C13 5°; C13-C14-C15-N16 0°; hydrogen bond N11-H···N1 1.94 Å; hydrogen bond O20-H···N21 1.94 Å,5.44
3,H24-N1-C2-C3 170°; C8-C9-C10-N11 -85°; C9-C10-N11-C12 98°; C10-N11-C12-C13 174°; C13-C14-C15-N16 15°; C3 on C4 equatorial; C10 on C9 equatorial; C23 on C9 axial,8.79
4,H24-N1-C2-C3 179°; C8-C9-C10-N11 172°; C9-C10-N11-C12 -171°; C10-N11-C12-C13 -171°; C13-C14-C15-N16 4°; hydrogen bond N11-H···N1 1.94 Å; hydrogen bond O20-H···N21 1.95 Å,13.33
5,H24-N1-C2-C3 68°; C8-C9-C10-N11 64°; C9-C10-N11-C12 173°; C10-N11-C12-C13 -172°; C13-C14-C15-N16 -167°; hydrogen bond O20-H···N16 2.04 Å,22.08

### C#Cc1c[nH]c2cc(S)ccc12

conformer,shape,energy above the lowest (kJ/mol)
1,C7-C8-S9-H17 -145°,0.00
2,C7-C8-S9-H17 2°,0.87

19
C#Cc1c[nH]c2cc(S)ccc12 conformer 1, 0.00 kJ/mol
C -3.377 0.566 2.240
C -2.209 0.490 1.944
C -0.849 0.391 1.554
C 0.251 0.628 2.340
N 1.391 0.431 1.601
C 1.049 0.061 0.322
C 1.860 -0.221 -0.777
C 1.226 -0.571 -1.958
S 2.244 -1.013 -3.338
C -0.181 -0.628 -2.043
C -0.973 -0.320 -0.954
C -0.355 0.026 0.253
H -4.401 0.637 2.511
H 0.300 0.923 3.373
H 2.325 0.540 1.945
H 2.938 -0.157 -0.724
H 1.450 -0.502 -4.285
H -0.638 -0.925 -2.976
H -2.051 -0.354 -1.028

19
C#Cc1c[nH]c2cc(S)ccc12 conformer 2, 0.87 kJ/mol
C 0.393 1.710 3.743
C 0.282 1.583 2.547
C 0.150 1.387 1.149
C 0.105 2.358 0.181
N -0.026 1.768 -1.052
C -0.067 0.402 -0.904
C -0.189 -0.600 -1.867
C -0.199 -1.910 -1.418
S -0.346 -3.287 -2.513
C -0.093 -2.210 -0.043
C 0.026 -1.208 0.899
C 0.041 0.123 0.470
H 0.491 1.832 4.793
H 0.156 3.427 0.285
H -0.083 2.262 -1.921
H -0.272 -0.364 -2.919
H -0.373 -2.581 -3.647
H -0.104 -3.246 0.269
H 0.107 -1.446 1.950

### COC(=O)OB(O)n1ccc(CF)n1

conformer,shape,energy above the lowest (kJ/mol)
1,C1-O2-C3-O4 0°; O2-C3-O5-B6 -179°; C3-O5-B6-O7 0°; O5-B6-O7-H18 0°; O5-B6-N8-C9 -179°; hydrogen bond O7-H···O4 1.88 Å,0.00
2,C1-O2-C3-O4 -1°; O2-C3-O5-B6 180°; C3-O5-B6-O7 -1°; O5-B6-O7-H18 1°; O5-B6-N8-C9 0°; hydrogen bond O7-H···O4 1.90 Å,2.86
3,C1-O2-C3-O4 180°; O2-C3-O5-B6 178°; C3-O5-B6-O7 0°; O5-B6-O7-H18 0°; O5-B6-N8-C9 178°; hydrogen bond O7-H···O4 1.87 Å,7.72
4,C1-O2-C3-O4 10°; O2-C3-O5-B6 58°; C3-O5-B6-O7 -162°; O5-B6-O7-H18 4°; O5-B6-N8-C9 -179°,18.77

### N#CCC[C@H](CO)c1ccc(C(F)(F)F)cc1

conformer,shape,energy above the lowest (kJ/mol)
1,C2-C3-C4-C5 -55°; C3-C4-C5-C6 -53°; C4-C5-C6-O7 -48°; C5-C6-O7-H25 -173°; C4-C5-C8-C9 -113°,0.00
2,C2-C3-C4-C5 58°; C3-C4-C5-C6 -179°; C4-C5-C6-O7 174°; C5-C6-O7-H25 178°; C4-C5-C8-C9 61°,1.57
3,C2-C3-C4-C5 -50°; C3-C4-C5-C6 -62°; C4-C5-C6-O7 65°; C5-C6-O7-H25 64°; C4-C5-C8-C9 -114°,1.82
4,C2-C3-C4-C5 178°; C3-C4-C5-C6 -173°; C4-C5-C6-O7 -57°; C5-C6-O7-H25 -176°; C4-C5-C8-C9 -122°,3.23
5,C2-C3-C4-C5 178°; C3-C4-C5-C6 -176°; C4-C5-C6-O7 63°; C5-C6-O7-H25 -83°; C4-C5-C8-C9 57°,4.74